A relaxed molecule, calculated positions (Å). Atoms in no particular order

atom x y z
Cl1 -1.713 1.001 2.419
C2 -0.153 0.631 0.229
C3 0.083 -0.708 -1.536
H4 0.385 1.888 1.856
H5 0.008 -1.157 -2.510
O6 0.682 -0.380 0.592
H7 -0.907 2.513 0.805
C8 -0.485 1.625 1.263
C9 -0.542 0.485 -1.065
C10 0.807 -1.198 -0.494
H11 1.145 -3.291 0.436
H12 -1.203 1.140 -1.603
S13 1.895 -2.550 -0.391

Bonds of each atom but hydrogen, with their lengths:
Cl1: C8 1.798
C2: O6 1.361, C8 1.472, C9 1.359
C3: H5 1.075, C9 1.427, C10 1.360
O6: C2 1.361, C10 1.365
C8: Cl1 1.798, C2 1.472, H4 1.085, H7 1.085
C9: C2 1.359, C3 1.427, H12 1.075
C10: C3 1.360, O6 1.365, S13 1.738
S13: C10 1.738, H11 1.340

Aromatic bonds: C2:O6, C2:C9, C3:C9, C3:C10, O6:C10

SMILES: Sc1ccc(CCl)o1

Atoms in the order of the SMILES: S13, C10, C3, C9, C2, C8, Cl1, O6